Calculated positions (Å), a relaxed molecule. Atoms in the order of the SMILES, hydrogens last

# CO[C@@H](N)C(=O)NC[N+](=O)[O-]

Bonds of each atom but hydrogen, with their lengths:
C1: O2 1.419, H12 1.093, H13 1.085, H14 1.088
O2: C1 1.419, C3 1.403
C3: O2 1.403, N4 1.445, C5 1.526, H15 1.095
N4: C3 1.445, H16 1.014, H17 1.011
C5: C3 1.526, O6 1.214, N7 1.368
O6: C5 1.214
N7: C5 1.368, C8 1.403, H18 1.006
C8: N7 1.403, N9 1.532, H19 1.085, H20 1.084
N9: C8 1.532, O10 1.216, O11 1.217
O10: N9 1.216
O11: N9 1.217

Double bonds: C5=O6, N9=O10

Positions:
C1 -2.287 0.398 -1.972
O2 -1.391 0.422 -0.872
C3 -0.795 -0.823 -0.621
N4 0.081 -1.205 -1.705
C5 -0.030 -0.722 0.695
O6 0.444 -1.707 1.222
N7 0.134 0.543 1.189
C8 1.119 0.774 2.161
N9 2.526 0.837 1.557
O10 3.420 1.042 2.356
O11 2.653 0.687 0.356
H12 -3.113 -0.289 -1.772
H13 -2.674 1.406 -2.078
H14 -1.775 0.094 -2.883
H15 -1.553 -1.604 -0.505
H16 0.929 -0.649 -1.677
H17 0.351 -2.174 -1.601
H18 -0.206 1.295 0.613
H19 1.171 -0.044 2.872
H20 0.994 1.724 2.668